Calculated positions (Å), relaxed molecules. Atoms in the order of the SMILES, hydrogens last

C#C/C=N/C(=O)Cc1cccs1:

Bonds of each atom but hydrogen, with their lengths:
C1: C2 1.206, H13 1.062
C2: C1 1.206, C3 1.429
C3: C2 1.429, N4 1.275, H14 1.090
N4: C3 1.275, C5 1.412
C5: N4 1.412, O6 1.206, C7 1.515
O6: C5 1.206
C7: C5 1.515, C8 1.497, H15 1.090, H16 1.088
C8: C7 1.497, C9 1.367, S12 1.722
C9: C8 1.367, C10 1.423, H17 1.080
C10: C9 1.423, C11 1.364, H18 1.079
C11: C10 1.364, S12 1.713, H19 1.077
S12: C8 1.722, C11 1.713

Double bonds: C3=N4, C5=O6
Triple bond: C1#C2
Aromatic bonds: C8:C9, C8:S12, C9:C10, C10:C11, C11:S12

19
C#C/C=N/C(=O)Cc1cccs1
C -2.124 1.119 -3.398
C -1.180 0.660 -2.804
C -0.028 0.183 -2.106
N 0.009 -0.993 -1.614
C 1.210 -1.378 -0.980
O 2.261 -1.457 -1.566
C 1.026 -1.728 0.483
C 0.580 -0.528 1.259
C -0.659 -0.269 1.775
C -0.750 1.012 2.387
C 0.422 1.706 2.314
S 1.639 0.807 1.510
H -2.966 1.503 -3.920
H 0.810 0.874 -2.011
H 0.258 -2.497 0.562
H 1.970 -2.126 0.848
H -1.476 -0.972 1.710
H -1.642 1.397 2.856
H 0.640 2.689 2.697

C=C[C@@H]1CC[C@H](c2ccc(F)cc2)CC1:

Bonds of each atom but hydrogen, with their lengths:
C1: C2 1.332, H16 1.082, H17 1.081
C2: C1 1.332, C3 1.495, H18 1.086
C3: C2 1.495, C4 1.528, C15 1.543, H19 1.095
C4: C3 1.528, C5 1.535, H20 1.090, H21 1.093
C5: C4 1.535, C6 1.542, H22 1.092, H23 1.092
C6: C5 1.542, C7 1.506, C14 1.530, H24 1.094
C7: C6 1.506, C8 1.397, C13 1.393
C8: C7 1.397, C9 1.389, H25 1.082
C9: C8 1.389, C10 1.383, H26 1.080
C10: C9 1.383, F11 1.345, C12 1.380
F11: C10 1.345
C12: C10 1.380, C13 1.392, H27 1.080
C13: C7 1.393, C12 1.392, H28 1.083
C14: C6 1.530, C15 1.534, H29 1.094, H30 1.091
C15: C3 1.543, C14 1.534, H31 1.091, H32 1.093

Double bond: C1=C2
Aromatic bonds: C7:C8, C7:C13, C8:C9, C9:C10, C10:C12, C12:C13

32
C=C[C@@H]1CC[C@H](c2ccc(F)cc2)CC1
C 4.766 0.623 0.853
C 3.720 -0.185 1.021
C 2.335 0.096 0.532
C 1.316 0.096 1.671
C -0.052 0.587 1.178
C -0.317 0.212 -0.294
C -1.790 0.193 -0.609
C -2.630 -0.785 -0.071
C -3.990 -0.806 -0.353
C -4.507 0.174 -1.181
F -5.824 0.162 -1.456
C -3.716 1.162 -1.731
C -2.355 1.160 -1.438
C 0.385 -1.110 -0.609
C 1.907 -0.941 -0.527
H 4.665 1.566 0.332
H 5.746 0.364 1.229
H 3.855 -1.126 1.546
H 2.336 1.092 0.078
H 1.665 0.719 2.495
H 1.234 -0.922 2.061
H -0.842 0.166 1.803
H -0.121 1.672 1.283
H 0.136 0.976 -0.932
H -2.221 -1.547 0.579
H -4.644 -1.562 0.057
H -4.159 1.910 -2.372
H -1.722 1.927 -1.866
H 0.053 -1.867 0.107
H 0.096 -1.468 -1.598
H 2.303 -0.636 -1.497
H 2.369 -1.903 -0.292